Bonds broken and formed (calculated, gas phase, 298.15 K, bond dissociation enthalpies in kJ/mol, ±1.9 kJ/mol):

CC(=O)OC(O)CC=O + ammonia (N) → acetamide (CC(N)=O) + O=CCC(O)O
Broken: C-O in CC(=O)OC(O)CC=O 420, N-H in ammonia (N) 449
Formed: C-N in acetamide (CC(N)=O) 410, O-H in O=CCC(O)O 450
ΔH = 869 - 860 = 9 kJ/mol

CC(C)(C)C[SiH3] + hydrogen ([H][H]) → C[SiH3] + isobutane (CC(C)C)
Broken: C-C in CC(C)(C)C[SiH3] 348, H-H in hydrogen ([H][H]) 435
Formed: C-H in C[SiH3] 425, C-H in isobutane (CC(C)C) 405
ΔH = 783 - 830 = -47 kJ/mol

CC(=O)CC=CN + methane (C) → CC(=O)CC=C(C)N + hydrogen ([H][H])
Broken: C-H in CC(=O)CC=CN 451, C-H in methane (C) 438
Formed: C-C in CC(=O)CC=C(C)N 420, H-H in hydrogen ([H][H]) 435
ΔH = 889 - 855 = 34 kJ/mol